## Deprotonation enthalpies, computed (isolated molecules, 298.15 K, ±0.5 kcal/mol)

### COC(=O)COCS(C)(=O)=O

ion formed	atom	deprotonation enthalpy (kcal/mol)
COC(=O)[CH-]OCS(C)(=O)=O	C	357.1
[CH2-]S(=O)(=O)COCC(=O)OC	C	362.4
COC(=O)CO[CH-]S(C)(=O)=O	C	365.2

### CNC(=O)OCC(C)C

ion formed	atom	deprotonation enthalpy (kcal/mol)
C[N-]C(=O)OCC(C)C	N	360.9

### C=CC(c1cccs1)S(C)=O

ion formed	atom	deprotonation enthalpy (kcal/mol)
C=C[C-](c1cccs1)S(C)=O	C	349.2
C=CC(c1cccs1)S([CH2-])=O	C	368.4

### CN(C)CNC(=O)NCc1ccccc1

ion formed	atom	deprotonation enthalpy (kcal/mol)
CN(C)CNC(=O)[N-]Cc1ccccc1	N	354.8
CN(C)C[N-]C(=O)NCc1ccccc1	N	355.3

### Cc1ccc(C(C=O)CB(O)O)cc1

ion formed	atom	deprotonation enthalpy (kcal/mol)
Cc1ccc([C-](C=O)CB(O)O)cc1	C	344.4
Cc1ccc(C(C=O)CB([O-])O)cc1	O	348.5

### O=C(O)c1nc(S)cs1

ion formed	atom	deprotonation enthalpy (kcal/mol)
O=C(O)c1nc([S-])cs1	S	325.6
O=C([O-])c1nc(S)cs1	O	331.4